# Vibrations of O=C(/C=C/C1CC1)OCS, C7H10O2S, computed (isolated molecules, harmonic)

Harmonic vibrations (cm^-1): 19, 47, 86, 123, 140, 160, 223, 302, 340, 351, 402, 489, 527, 706, 728, 756, 791, 816, 829, 832, 859, 912, 945, 1008, 1019, 1026, 1053, 1080, 1086, 1113, 1135, 1192, 1211, 1234, 1305, 1326, 1337, 1378, 1420, 1468, 1477, 1514, 1697, 1771, 2715, 3107, 3147, 3151, 3168, 3179, 3194, 3194, 3236, 3250
Zero-point energy: 416 kJ/mol
Entropy at 298.15 K (vibrations below 60 cm^-1 counted as 60): 433.8 J/(mol K)
Rotational constants (GHz): 3.466, 0.410, 0.403